# Conformers, calculated (gas phase, atoms numbered as in the SMILES, hydrogens last, machine-learned potential, ±0.1 kcal/mol)

## C#C[C@H](/C=C\P(C)C)OC=C

| conformer | shape | relative energy (kcal/mol) |
| --- | --- | --- |
| 1 | C2-C3-C4-C5 95°; C4-C5-P6-C7 155°; C2-C3-O9-C10 -74°; C3-O9-C10-C11 2° | 0.00 |
| 2 | C2-C3-C4-C5 102°; C4-C5-P6-C7 -98°; C2-C3-O9-C10 -162°; C3-O9-C10-C11 2° | 0.20 |
| 3 | C2-C3-C4-C5 135°; C4-C5-P6-C7 80°; C2-C3-O9-C10 -74°; C3-O9-C10-C11 2° | 0.70 |
| 4 | C2-C3-C4-C5 128°; C4-C5-P6-C7 -129°; C2-C3-O9-C10 -162°; C3-O9-C10-C11 -162° | 1.48 |
| 5 | C2-C3-C4-C5 105°; C4-C5-P6-C7 -113°; C2-C3-O9-C10 -68°; C3-O9-C10-C11 168° | 1.48 |

## C#C[C@H](/C=C/[N+](=O)[O-])OC=C

| conformer | shape | relative energy (kcal/mol) |
| --- | --- | --- |
| 1 | C2-C3-C4-C5 -123°; C4-C5-N6-O7 -179°; C2-C3-O9-C10 -73°; C3-O9-C10-C11 4° | 0.00 |
| 2 | C2-C3-C4-C5 6°; C4-C5-N6-O7 179°; C2-C3-O9-C10 -74°; C3-O9-C10-C11 3° | 0.40 |
| 3 | C2-C3-C4-C5 114°; C4-C5-N6-O7 1°; C2-C3-O9-C10 -74°; C3-O9-C10-C11 3° | 1.01 |
| 4 | C2-C3-C4-C5 -114°; C4-C5-N6-O7 -177°; C2-C3-O9-C10 -157°; C3-O9-C10-C11 -7° | 1.26 |
| 5 | C2-C3-C4-C5 -132°; C4-C5-N6-O7 0°; C2-C3-O9-C10 52°; C3-O9-C10-C11 167° | 1.86 |

## C#C[C@H](/C=C\[N+](=O)[O-])OC=C

| conformer | shape | relative energy (kcal/mol) |
| --- | --- | --- |
| 1 | C2-C3-C4-C5 83°; C4-C5-N6-O7 -4°; C2-C3-O9-C10 -75°; C3-O9-C10-C11 4° | 0.00 |
| 2 | C2-C3-C4-C5 105°; C4-C5-N6-O7 -5°; C2-C3-O9-C10 -164°; C3-O9-C10-C11 1° | 0.76 |
| 3 | C2-C3-C4-C5 83°; C4-C5-N6-O7 -4°; C2-C3-O9-C10 -66°; C3-O9-C10-C11 -168° | 1.59 |
| 4 | C2-C3-C4-C5 86°; C4-C5-N6-O7 -6°; C2-C3-O9-C10 53°; C3-O9-C10-C11 154° | 2.22 |
| 5 | C2-C3-C4-C5 126°; C4-C5-N6-O7 -164°; C2-C3-O9-C10 -165°; C3-O9-C10-C11 -161° | 2.49 |

## C#C[C@H](/C=C/c1cccs1)OC=C

| conformer | shape | relative energy (kcal/mol) |
| --- | --- | --- |
| 1 | C2-C3-C4-C5 1°; C4-C5-C6-C7 176°; C2-C3-O11-C12 -74°; C3-O11-C12-C13 4° | 0.00 |
| 2 | C2-C3-C4-C5 -123°; C4-C5-C6-C7 -177°; C2-C3-O11-C12 -73°; C3-O11-C12-C13 4° | 0.50 |
| 3 | C2-C3-C4-C5 3°; C4-C5-C6-C7 -179°; C2-C3-O11-C12 62°; C3-O11-C12-C13 175° | 1.00 |
| 4 | C2-C3-C4-C5 117°; C4-C5-C6-C7 -4°; C2-C3-O11-C12 -72°; C3-O11-C12-C13 2° | 1.38 |
| 5 | C2-C3-C4-C5 4°; C4-C5-C6-C7 -180°; C2-C3-O11-C12 -67°; C3-O11-C12-C13 177° | 1.41 |

## C#C[C@H](/C=C\c1cccs1)OC=C

| conformer | shape | relative energy (kcal/mol) |
| --- | --- | --- |
| 1 | C2-C3-C4-C5 96°; C4-C5-C6-C7 -32°; C2-C3-O11-C12 -74°; C3-O11-C12-C13 3° | 0.00 |
| 2 | C2-C3-C4-C5 90°; C4-C5-C6-C7 168°; C2-C3-O11-C12 -73°; C3-O11-C12-C13 3° | 0.32 |
| 3 | C2-C3-C4-C5 150°; C4-C5-C6-C7 30°; C2-C3-O11-C12 63°; C3-O11-C12-C13 161° | 1.73 |
| 4 | C2-C3-C4-C5 101°; C4-C5-C6-C7 -33°; C2-C3-O11-C12 -169°; C3-O11-C12-C13 -168° | 1.80 |

## C#C/C=C/[C@H](C)OC=C

| conformer | shape | relative energy (kcal/mol) |
| --- | --- | --- |
| 1 | C3-C4-C5-C6 -110°; C4-C5-O7-C8 -76°; C5-O7-C8-C9 0° | 0.00 |
| 2 | C3-C4-C5-C6 122°; C4-C5-O7-C8 -158°; C5-O7-C8-C9 0° | 0.34 |
| 3 | C3-C4-C5-C6 112°; C4-C5-O7-C8 -76°; C5-O7-C8-C9 173° | 0.61 |
| 4 | C3-C4-C5-C6 -14°; C4-C5-O7-C8 -78°; C5-O7-C8-C9 1° | 1.03 |
| 5 | C3-C4-C5-C6 -10°; C4-C5-O7-C8 -155°; C5-O7-C8-C9 0° | 1.21 |